# Geometry, calculated (isolated molecules, Å, at the energy minimum)

23
C5H9BClFN2O3S
H 0.058 0.494 -2.669
H -0.664 -0.956 -1.885
N -0.886 -2.323 1.050
C 1.158 -1.202 0.134
B 0.419 2.581 0.149
C 0.005 1.047 0.074
H 1.864 0.458 -1.038
C 0.917 0.060 -0.687
O -0.301 3.474 -0.572
C -0.205 0.014 -1.728
H -2.393 -1.170 0.349
O 1.489 2.957 0.887
F 1.153 -2.300 -0.663
H -0.992 3.002 -1.052
C 0.146 -1.361 1.302
S -0.370 0.360 1.695
H -2.324 -2.714 -0.242
H 1.656 3.901 0.830
N -1.776 -1.909 0.024
Cl 2.789 -1.084 0.863
O -1.050 0.879 -0.925
H 0.678 -1.717 2.180
H -1.370 -2.492 1.925
SMILES: NN[C@@H]1S[C@]2(B(O)O)OC[C@@H]2[C@@]1(F)Cl